## Reaction thermochemistry (calculated, isolated molecules, 298.15 K, ±1.8 to 5 kJ/mol)

{"reaction": "Cc1cc(Cl)c([SiH3])o1 + Cl (hydrogen chloride) = Cc1ccc([SiH3])o1 + ClCl (chlorine)", "reaction_enthalpy_kj_per_mol": 111, "gibbs_energy_of_reaction_kj_per_mol": 111}
{"reaction": "[SiH3]c1ccc(CCl)o1 + Cl (hydrogen chloride) = Cc1ccc([SiH3])o1 + ClCl (chlorine)", "reaction_enthalpy_kj_per_mol": 106, "gibbs_energy_of_reaction_kj_per_mol": 104}
{"reaction": "Cc1cc([N+](=O)[O-])c([SiH3])o1 + O (water) = Cc1ccc([SiH3])o1 + O[N+](=O)[O-] (nitric acid)", "reaction_enthalpy_kj_per_mol": 123, "gibbs_energy_of_reaction_kj_per_mol": 115}
{"reaction": "Cc1oc([SiH3])cc1[N+](=O)[O-] + O (water) = Cc1ccc([SiH3])o1 + O[N+](=O)[O-] (nitric acid)", "reaction_enthalpy_kj_per_mol": 118, "gibbs_energy_of_reaction_kj_per_mol": 114}
{"reaction": "CNCC(=O)OC + O (water) = CNCC(=O)O + CO (methanol)", "reaction_enthalpy_kj_per_mol": 21, "gibbs_energy_of_reaction_kj_per_mol": 18}
{"reaction": "CC(=O)O (acetic acid) + CNC (dimethylamine) = CNCC(=O)O + C (methane)", "reaction_enthalpy_kj_per_mol": -15, "gibbs_energy_of_reaction_kj_per_mol": -3}
{"reaction": "CCNC + O=CO (formic acid) = CNCC(=O)O + C (methane)", "reaction_enthalpy_kj_per_mol": -38, "gibbs_energy_of_reaction_kj_per_mol": -28}
{"reaction": "CNC(Cl)C(=O)O + Cl (hydrogen chloride) = CNCC(=O)O + ClCl (chlorine)", "reaction_enthalpy_kj_per_mol": 134, "gibbs_energy_of_reaction_kj_per_mol": 133}
{"reaction": "CNCC(=O)NC + O (water) = CNCC(=O)O + CN (methylamine)", "reaction_enthalpy_kj_per_mol": 36, "gibbs_energy_of_reaction_kj_per_mol": 35}
{"reaction": "CNC (dimethylamine) + O=C=O (carbon dioxide) = CNCC(=O)O", "reaction_enthalpy_kj_per_mol": 23, "gibbs_energy_of_reaction_kj_per_mol": 69}
{"reaction": "O=C(O)CNCCl + Cl (hydrogen chloride) = CNCC(=O)O + ClCl (chlorine)", "reaction_enthalpy_kj_per_mol": 142, "gibbs_energy_of_reaction_kj_per_mol": 142}
{"reaction": "NCc1ccc([N+](=O)[O-])c2cc(Cc3ccccc3)[nH]c12 + O (water) = NCc1cccc2cc(Cc3ccccc3)[nH]c12 + O[N+](=O)[O-] (nitric acid)", "reaction_enthalpy_kj_per_mol": 137, "gibbs_energy_of_reaction_kj_per_mol": 130}
{"reaction": "NC(Cl)c1cccc2cc(Cc3ccccc3)[nH]c12 + Cl (hydrogen chloride) = NCc1cccc2cc(Cc3ccccc3)[nH]c12 + ClCl (chlorine)", "reaction_enthalpy_kj_per_mol": 139, "gibbs_energy_of_reaction_kj_per_mol": 135}
{"reaction": "NCc1cccc2cc(Cc3cccc(Cl)c3)[nH]c12 + Cl (hydrogen chloride) = NCc1cccc2cc(Cc3ccccc3)[nH]c12 + ClCl (chlorine)", "reaction_enthalpy_kj_per_mol": 124, "gibbs_energy_of_reaction_kj_per_mol": 120}
{"reaction": "NCc1cccc2cc(C(Cl)c3ccccc3)[nH]c12 + Cl (hydrogen chloride) = NCc1cccc2cc(Cc3ccccc3)[nH]c12 + ClCl (chlorine)", "reaction_enthalpy_kj_per_mol": 115, "gibbs_energy_of_reaction_kj_per_mol": 112}
{"reaction": "NCc1ccc(Cl)c2cc(Cc3ccccc3)[nH]c12 + Cl (hydrogen chloride) = NCc1cccc2cc(Cc3ccccc3)[nH]c12 + ClCl (chlorine)", "reaction_enthalpy_kj_per_mol": 128, "gibbs_energy_of_reaction_kj_per_mol": 126}
{"reaction": "Cc1cc2cccc(CN)c2[nH]1 + Cc1ccccc1 (toluene) = NCc1cccc2cc(Cc3ccccc3)[nH]c12 + C (methane)", "reaction_enthalpy_kj_per_mol": -13, "gibbs_energy_of_reaction_kj_per_mol": 2}
{"reaction": "NCc1cccc2cc(Cc3cccc([N+](=O)[O-])c3)[nH]c12 + O (water) = NCc1cccc2cc(Cc3ccccc3)[nH]c12 + O[N+](=O)[O-] (nitric acid)", "reaction_enthalpy_kj_per_mol": 129, "gibbs_energy_of_reaction_kj_per_mol": 121}
{"reaction": "CN (methylamine) + Cc1cccc2cc(Cc3ccccc3)[nH]c12 = NCc1cccc2cc(Cc3ccccc3)[nH]c12 + C (methane)", "reaction_enthalpy_kj_per_mol": -29, "gibbs_energy_of_reaction_kj_per_mol": -17}